Geometry of CC#C[C@@H]1C(=O)NC(=O)[C@H]1OC, C8H9NO3, calculated (isolated molecules, Å, at the energy minimum)

21
CC#C[C@@H]1C(=O)NC(=O)[C@H]1OC
O -1.5792 -0.2930 2.4382
C 0.8651 0.3792 -0.1051
H 0.3638 -3.4143 -2.6912
H 0.3108 -2.1615 -3.9323
O 2.8137 -0.3349 1.2118
C -0.5378 0.6783 0.4348
O -0.6115 2.0582 0.7044
C 1.6312 -0.1635 1.1076
C 0.8651 -0.6239 -1.1645
H -1.8559 3.5704 1.1786
H -2.3123 2.0120 1.9092
H 0.9338 -0.8803 2.9591
C 0.8452 -2.5067 -3.0497
N 0.6877 -0.4573 2.0787
H 1.8644 -2.7526 -3.3406
C -1.9269 2.5001 1.0151
H 1.3360 1.3031 -0.4381
C -0.6046 -0.0928 1.7586
C 0.8459 -1.4801 -2.0128
H -2.6003 2.3009 0.1780
H -1.3342 0.3588 -0.2399

Rotational constants (GHz): 1.268, 0.628, 0.535